# Reaction energies, calculated (isolated molecules, 298.15 K, machine-learned potential, ±0.6 kcal/mol)

| reaction | ΔH (kcal/mol) | ΔG (kcal/mol) | log10 K |
| --- | --- | --- | --- |
| C=C(C)CC#CBr + chlorine, ClCl = C=C(CCl)CC#CBr + hydrogen chloride, Cl | -27.2 | -26.5 | 19.4 |
| C=C(C)CC#CBr + hydrogen bromide, Br = CC(CBr)CC#CBr | -16.2 | -4.9 | 3.6 |
| C=CCC#CCC#N + water, O = N#CCC#CCCCO | -9.8 | 1.3 | -1.0 |
| C=CCC#CCC#N + hydrogen chloride, Cl = CC(Cl)CC#CCC#N | -17.8 | -7.1 | 5.2 |